Computed vibrations of COC/C=N/CBr, C4H8BrNO (gas phase, harmonic):

Frequencies (harmonic, cm-1): 26, 72, 96, 139, 220, 244, 320, 401, 481, 552, 658, 892, 940, 962, 1025, 1081, 1119, 1168, 1187, 1214, 1232, 1279, 1309, 1358, 1406, 1480, 1494, 1500, 1502, 1516, 1715, 3009, 3023, 3029, 3053, 3071, 3097, 3150, 3165
Zero-point energy: 3.297 eV
Entropy at 298.15 K (vibrations below 60 cm^-1 counted as 60): 395.0 J/(mol K)
Rotational constants (GHz): 3.906, 0.650, 0.576